# Calculated electron affinities of radicals (gas phase, 298.15 K, machine-learned potential, ±2 kJ/mol)

radical: anion | electron affinity (kJ/mol)
C#Cc1cccc(C(=O)O[CH]C#N)c1: C#Cc1cccc(C(=O)O[CH-]C#N)c1 | 189
C#Cc1cccc(C(=O)O[CH]C(=O)OC)c1: C#Cc1cccc(C(=O)O[CH-]C(=O)OC)c1 | 193
[C]#Cc1cccc(C(=O)OCC(=O)OC)c1: [C-]#Cc1cccc(C(=O)OCC(=O)OC)c1 | 330
[C]#Cc1cccc(C(=O)OCBr)c1: [C-]#Cc1cccc(C(=O)OCBr)c1 | 339
[C]#Cc1cccc(C(=O)OCC#N)c1: [C-]#Cc1cccc(C(=O)OCC#N)c1 | 344
[C]#CCOC(=O)c1cccc([N+](=O)[O-])c1: [C-]#CCOC(=O)c1cccc([N+](=O)[O-])c1 | 347